## Heats of reaction (computed, isolated molecules, 298.15 K, ±3 kJ/mol)

{"reaction": "CC(=O)CCCCCC(C)C + C ⇌ CC + CCCCCCCC(C)=O", "reaction_enthalpy_kj_per_mol": 18, "delta_g_kj_per_mol": 12, "log10_k": -2.1}
{"reaction": "CC(=O)CCCCCC(C)C + C#N ⇌ CC(C)CCCCCC(C)(O)C#N", "reaction_enthalpy_kj_per_mol": -45, "delta_g_kj_per_mol": 2, "log10_k": -0.4}
{"reaction": "CC(=O)CCCCCC(C)C + [H][H] ⇌ CC(C)CCCCCC(C)O", "reaction_enthalpy_kj_per_mol": -53, "delta_g_kj_per_mol": -17, "log10_k": 2.9}
{"reaction": "CC(=O)CCCCCC(C)C + ClCl ⇌ CC(=O)CCC(Cl)CCC(C)C + Cl", "reaction_enthalpy_kj_per_mol": -136, "delta_g_kj_per_mol": -136, "log10_k": 23.8}
{"reaction": "CC(=O)CCCCCC(C)C + NO ⇌ CC(CCCCCC(C)C)=NO + O", "reaction_enthalpy_kj_per_mol": -43, "delta_g_kj_per_mol": -33, "log10_k": 5.8}
{"reaction": "CC(=O)CCCCCC(C)C + ClCl ⇌ CC(=O)CCCCCC(C)CCl + Cl", "reaction_enthalpy_kj_per_mol": -125, "delta_g_kj_per_mol": -120, "log10_k": 21.0}
{"reaction": "CC(=O)CCCCCC(C)C + CN ⇌ CN=C(C)CCCCCC(C)C + O", "reaction_enthalpy_kj_per_mol": 4, "delta_g_kj_per_mol": 11, "log10_k": -1.9}
{"reaction": "CC(=O)CCCCCC(C)C + C ⇌ CC(C)C + CCCCCC(C)=O", "reaction_enthalpy_kj_per_mol": 8, "delta_g_kj_per_mol": -1, "log10_k": 0.2}
{"reaction": "CSSCc1ccc(F)cc1 + ClCl ⇌ CSSCc1ccc(F)cc1Cl + Cl", "reaction_enthalpy_kj_per_mol": -121, "delta_g_kj_per_mol": -118, "log10_k": 20.6}
{"reaction": "CSSCc1ccc(F)cc1 + O[N+](=O)[O-] ⇌ CSSCc1ccc(F)c([N+](=O)[O-])c1 + O", "reaction_enthalpy_kj_per_mol": -96, "delta_g_kj_per_mol": -90, "log10_k": 15.7}
{"reaction": "CSSCc1ccc(F)cc1 + C ⇌ CSSC + Cc1ccc(F)cc1", "reaction_enthalpy_kj_per_mol": 22, "delta_g_kj_per_mol": 9, "log10_k": -1.5}
{"reaction": "CSSCc1ccc(F)cc1 + [H][H] ⇌ CS + Fc1ccc(CS)cc1", "reaction_enthalpy_kj_per_mol": -10, "delta_g_kj_per_mol": -28, "log10_k": 4.9}
{"reaction": "CSSCc1ccc(F)cc1 + ClCl ⇌ CSSC(Cl)c1ccc(F)cc1 + Cl", "reaction_enthalpy_kj_per_mol": -114, "delta_g_kj_per_mol": -111, "log10_k": 19.5}
{"reaction": "CSSCc1ccc(F)cc1 + ClCl ⇌ Fc1ccc(CSSCCl)cc1 + Cl", "reaction_enthalpy_kj_per_mol": -111, "delta_g_kj_per_mol": -107, "log10_k": 18.7}
{"reaction": "CSSCc1ccc(F)cc1 + O[N+](=O)[O-] ⇌ CSSCc1ccc(F)cc1[N+](=O)[O-] + O", "reaction_enthalpy_kj_per_mol": -111, "delta_g_kj_per_mol": -104, "log10_k": 18.2}
{"reaction": "CSSCc1ccc(F)cc1 + ClCl ⇌ CSSCc1ccc(F)c(Cl)c1 + Cl", "reaction_enthalpy_kj_per_mol": -112, "delta_g_kj_per_mol": -109, "log10_k": 19.0}